**Calculated conformers of O/C=C/C=N\c1ccccc1 (isolated molecules, atoms numbered as in the SMILES, hydrogens last, machine-learned potential, ±0.4 kJ/mol)**

| conformer | shape | ΔE (kJ/mol) |
| --- | --- | --- |
| 1 | H12-O1-C2-C3 0°; C2-C3-C4-N5 180°; C4-N5-C6-C7 -77° | 0.00 |
| 2 | H12-O1-C2-C3 0°; C2-C3-C4-N5 180°; C4-N5-C6-C7 -92° | 0.12 |
| 3 | H12-O1-C2-C3 -180°; C2-C3-C4-N5 180°; C4-N5-C6-C7 -92° | 6.05 |